# Electron affinities of radicals, computed (gas phase, 298.15 K, ±0.02 eV)

radical	anion	electron affinity (eV)
COC(=O)[C](O)CN	COC(=O)[C-](O)CN	1.302
COC(=O)C[C](O)C(C)=O	COC(=O)C[C-](O)C(C)=O	1.518
COC(=O)[C](O)CB(O)O	COC(=O)[C-](O)CB(O)O	1.612
COC(=O)[CH]C(C)O	COC(=O)[CH-]C(C)O	1.983
COC(=O)[CH]C(O)C1CCC1	COC(=O)[CH-]C(O)C1CCC1	2.044
COC(=O)CC(C)[O]	COC(=O)CC(C)[O-]	2.233
COC(=O)CC([O])C1CCC1	COC(=O)CC([O-])C1CCC1	2.269
COC(=O)[CH]C(O)CCO	COC(=O)[CH-]C(O)CCO	2.274
COC(=O)[CH]C(O)C(C)=O	COC(=O)[CH-]C(O)C(C)=O	2.362
CCCC([O])OC	CCCC([O-])OC	2.383
[CH2]C(=O)C(O)CC(=O)OC	[CH2-]C(=O)C(O)CC(=O)OC	2.392
COC(=O)C([O])CN	COC(=O)C([O-])CN	2.483
COC(=O)CC([O])C(C)=O	COC(=O)CC([O-])C(C)=O	2.567
COC(=O)CC(O)CC[O]	COC(=O)CC(O)CC[O-]	2.624
CCCC([O])c1ccc([N+](=O)[O-])cc1	CCCC([O-])c1ccc([N+](=O)[O-])cc1	2.785
COC(=O)CC([O])CCO	COC(=O)CC([O-])CCO	2.857
COC(=O)C(O)CB([O])O	COC(=O)C(O)CB([O-])O	3.628